# Bonds broken and formed (computed, isolated molecules, 298.15 K, bond dissociation enthalpies in kcal/mol, machine-learned potential, ±0.6 kcal/mol)

CC=Cc1cccc(C(C)C)c1 + N → CC(C)c1cccc(C=CN)c1 + C
Broken: C-C in CC=Cc1cccc(C(C)C)c1 101.5, N-H in N 107.2
Formed: C-N in CC(C)c1cccc(C=CN)c1 102.6, C-H in C 104.7
ΔH = 208.7 - 207.3 = 1.4 kcal/mol

CCc1ccc(C(F)(F)F)cc1 + ClCl → CCCl + FC(F)(F)c1ccc(Cl)cc1
Broken: C-C in CCc1ccc(C(F)(F)F)cc1 102.9, Cl-Cl in ClCl 57.8
Formed: C-Cl in CCCl 84.7, C-Cl in FC(F)(F)c1ccc(Cl)cc1 96.7
ΔH = 160.7 - 181.4 = -20.7 kcal/mol